Geometry (computed, gas phase, Å, at the energy minimum)

36
C15H19NO
N 1.0407 0.9911 1.6422
H -2.7015 2.5401 0.4914
H 2.9514 1.8128 1.8171
C -1.5731 1.6044 -1.1015
C 0.9232 0.6930 3.0602
H 2.0555 2.2994 0.3683
H -1.2926 -1.5602 -1.1825
C -1.1427 0.1332 0.8095
H 1.1908 -4.8533 -2.3213
O 1.5006 1.1256 -1.5752
H 3.1703 -3.3702 -2.2998
H -3.1168 -0.4604 0.2512
C 2.0513 -1.6282 -1.7477
C -0.1757 -3.2966 -1.7633
H 1.9018 0.4231 3.4537
C -0.3163 -1.9549 -1.4257
H 0.2457 -0.1457 3.2064
H 1.6437 3.0054 1.9505
C 0.6794 0.3458 -1.1300
C 1.9716 2.0915 1.4319
H -0.7693 -0.8334 1.1185
H -3.0945 0.5139 1.7165
H -1.0427 -3.9416 -1.7813
C -0.4871 0.8602 -0.3397
H -3.7197 1.6943 -0.6558
H 2.8994 -0.9586 -1.7508
C 2.1946 -2.9721 -2.0598
C -2.7659 1.6505 -0.1335
H -0.6921 2.2418 1.4076
C 1.0799 -3.8075 -2.0715
H -1.2490 2.5938 -1.4221
C 0.7960 -1.1134 -1.4197
C -0.2413 1.3011 1.0811
C -2.6317 0.3895 0.7373
H -1.8289 1.0340 -1.9979
H 0.5449 1.5516 3.6356

Structure: CN(C)[C@@H]1[C@H]2CCC[C@]21C(=O)c1ccccc1

19
C9H5BrF3N
F 3.3555 1.5199 0.8316
H -2.8444 -2.8472 -0.8832
Br -2.8478 -0.5332 -3.1269
F 1.8868 2.5873 1.9784
H 0.8188 -0.9257 1.9211
C -2.1417 -2.0418 -0.7678
C -1.9319 -0.9468 -1.5561
F 2.4910 0.6103 2.5819
H 1.2567 2.4251 -0.7276
H -1.2141 -2.6764 1.0250
C 2.2138 1.3713 1.5182
C 0.7504 1.5002 -0.4914
C -0.2496 1.0269 -1.3137
C 0.5189 -0.3950 1.0298
N -1.2678 -1.9941 0.2934
C -0.8851 -0.1735 -0.9711
C 1.1260 0.7916 0.6672
H -0.5433 1.5670 -2.2023
C -0.4923 -0.8661 0.1935

Structure: FC(F)(F)c1ccc2c(Br)c[nH]c2c1

37
C12H16N6O2S
O 0.6916 2.6454 0.5532
N 1.4540 0.7360 -0.4241
N -1.1360 0.0024 -1.0331
H -4.0917 -0.1184 1.7851
O 3.8616 0.1227 1.0531
H 4.7261 -0.4453 -0.7409
C -4.1744 0.7890 -0.8229
C 2.6213 -2.6155 0.5257
C 1.2007 -0.4154 -1.0731
C -0.0985 -0.7761 -1.3611
C -3.1346 0.2407 1.4076
H -1.1034 3.8515 -0.4443
H -4.3540 1.5732 -1.5577
H 3.0405 -0.7185 -2.1131
C -2.0746 2.0016 -0.0677
H -2.6026 -0.6094 0.9835
S 3.2195 -3.0609 2.0661
H -2.5598 0.6225 2.2517
C 2.3768 -1.2773 -1.4537
C -2.0002 3.3364 -0.1384
H 4.9882 -1.4920 0.6683
H -3.6502 -0.0282 -1.3114
H -3.9554 2.1184 0.8251
N 1.5254 -3.2846 0.2175
C -0.9093 1.1596 -0.4225
C -3.3645 1.3262 0.3583
H -0.3184 -1.7190 -1.8414
N 1.2057 -4.1640 1.1902
C 0.4322 1.5050 -0.1090
C 4.2594 -0.8708 0.1495
H 2.0180 -2.1568 -1.9832
N 1.9631 -4.1980 2.2105
H -2.8640 3.9396 0.1066
H 3.1245 0.5893 0.6285
N 3.1791 -1.7107 -0.3158
H -5.1395 0.4240 -0.4696
H 1.6434 2.6771 0.7020

Structure: C=C(c1ncc(CN(CO)c2nnns2)nc1O)C(C)C

19
C4H10BNO3
C -1.5252 -1.1040 0.9556
O -1.3073 2.1736 -1.2299
B -0.1654 1.4290 -1.2296
O 0.3606 0.9875 -2.3928
H 1.4877 1.6254 0.2164
H 1.1846 0.4977 -2.2253
C 1.6759 -0.9668 -0.2786
N 0.7514 -0.3071 0.4284
H -2.1180 -1.6063 1.7185
C 0.5183 1.1212 0.1753
H -1.9641 -0.1234 0.7758
H -1.6189 2.3303 -2.1245
C -0.0792 -0.9833 1.4085
O 2.3355 -0.4815 -1.1951
H -0.0842 1.5012 0.9981
H 1.8062 -2.0092 0.0391
H -0.0193 -0.4341 2.3499
H 0.3487 -1.9711 1.5773
H -1.5871 -1.6791 0.0328

Structure: CCN(C=O)CB(O)O